**Vibrations of CC(=O)C(C)(C)CCl, C6H11ClO (computed, gas phase, harmonic)**

Vibrational wavenumbers, cm⁻¹: 62, 114, 150, 180, 210, 231, 264, 286, 331, 358, 404, 460, 553, 610, 681, 773, 859, 923, 955, 967, 985, 1025, 1058, 1140, 1181, 1199, 1274, 1314, 1336, 1394, 1402, 1422, 1471, 1484, 1490, 1493, 1498, 1510, 1518, 1771, 3036, 3046, 3048, 3083, 3112, 3120, 3124, 3127, 3144, 3147, 3163
Zero-point energy: 421.6 kJ/mol
Entropy at 298.15 K (vibrations below 60 cm^-1 counted as 60): 401.6 J/(mol K)
Rotational constants (GHz): 2.026, 1.368, 1.177